Computed heats of reaction (isolated molecules, 298.15 K, ±0.6 kcal/mol)

reaction: type, ΔH (kcal/mol), ΔG (kcal/mol), log10 K
N#Cc1nncs1 + water (O) → NC(=O)c1nncs1: addition of water to the C≡N bond, -27.0, -15.7, 11.5
N#Cc1nncs1 + nitric acid (O[N+](=O)[O-]) → N#Cc1nnc([N+](=O)[O-])s1 + water (O): nitration of the aromatic ring with nitric acid, -17.2, -16.1, 11.8
N#Cc1nnn[nH]1 + methane (C) → hydrogen cyanide (C#N) + Cc1nnn[nH]1: exchange of groups with methane, -3.2, -4.2, 3.1
N#Cc1nnn[nH]1 + water (O) → NC(=O)c1nnn[nH]1: addition of water to the C≡N bond, -29.1, -17.8, 13.1
N#Cc1nnncc1F + methane (C) → hydrogen cyanide (C#N) + Cc1nnncc1F: exchange of groups with methane, -3.5, -4.4, 3.2
N#Cc1nnncc1F + chlorine (ClCl) → N#Cc1nnnc(Cl)c1F + hydrogen chloride (Cl): chlorination of the aromatic ring, -26.2, -25.7, 18.8